Computed heats of reaction (isolated molecules, 298.15 K, ±0.04 eV):

| reaction | type | ΔH (eV) | ΔG (eV) |
| --- | --- | --- | --- |
| CC(=O)N1CC(O)CC1=O + ClCl → CC(=O)N1CC(O)(Cl)CC1=O + Cl | chlorination of a saturated carbon | -1.399 | -1.363 |
| CC(=O)N1CC(O)CC1=O → CC(=O)N1CC(=O)CC1=O + [H][H] | loss of hydrogen from the alcohol | 0.712 | 0.317 |
| CC(=O)N1CC(O)CC1=O + ClCl → CC(=O)N1CC(O)C(Cl)C1=O + Cl | chlorination of a saturated carbon | -1.133 | -1.099 |
| CC(=O)N1CC(O)CC1=O → CC(=O)N1C=CCC1=O + O | loss of water | 0.377 | -0.111 |
| CC(=O)N1CC(c2ccccc2)CC1=O + O[N+](=O)[O-] → CC(=O)N1CC(c2cccc([N+](=O)[O-])c2)CC1=O + O | nitration of the aromatic ring with nitric acid | -1.295 | -1.223 |
| CC(=O)N1CC(c2ccccc2)CC1=O + ClCl → CC(=O)N1CC(c2ccccc2Cl)CC1=O + Cl | chlorination of the aromatic ring | -1.275 | -1.227 |
| CC(=O)N1CC(c2ccccc2)CC1=O + ClCl → CC(=O)N1C(=O)CC(c2ccccc2)C1Cl + Cl | chlorination of a saturated carbon | -1.338 | -1.298 |
| CC(=O)N1CC(c2ccccc2)CC1=O + O[N+](=O)[O-] → CC(=O)N1CC(c2ccc([N+](=O)[O-])cc2)CC1=O + O | nitration of the aromatic ring with nitric acid | -1.295 | -1.226 |
| CC(=O)NC1CC(=O)N(C(C)(C)C)C1 + ClCl → CC(C)(C)N1CC(NC(=O)CCl)CC1=O + Cl | chlorination of a saturated carbon | -1.162 | -1.095 |
| CC(=O)NC1CC(=O)N(C(C)(C)C)C1 + C → CC + CC(=O)NC1CC(=O)N(C(C)C)C1 | exchange of groups with methane | 0.135 | 0.054 |
| CC(=O)NC1CC(=O)N(C(C)(C)C)C1 + C → CC + CC(C)(C)N1CC(NC=O)CC1=O | exchange of groups with methane | 0.393 | 0.384 |
| CC(=O)NC1CC(=O)N(C(C)(C)C)C1 + ClCl → CC(=O)NC1CN(C(C)(C)C)C(=O)C1Cl + Cl | chlorination of a saturated carbon | -1.209 | -1.180 |
| CC(=O)NC1CC(=O)N(C(F)(F)F)C1 + ClCl → CC(=O)NC1CC(=O)N(C(F)(F)F)C1Cl + Cl | chlorination of a saturated carbon | -1.339 | -1.299 |
| CC(=O)NC1CC(=O)N(C(F)(F)F)C1 + O → CC(=O)O + NC1CC(=O)N(C(F)(F)F)C1 | hydrolysis of the C(=O)-N bond | 0.223 | 0.168 |
| CC(=O)NC1CC(=O)N(C(F)(F)F)C1 + ClCl → CC(=O)NC1CN(C(F)(F)F)C(=O)C1Cl + Cl | chlorination of a saturated carbon | -1.127 | -1.098 |
| CC(=O)NC1CC(=O)N(C(F)(F)F)C1 + C → CC + O=CNC1CC(=O)N(C(F)(F)F)C1 | exchange of groups with methane | 0.405 | 0.395 |